# Bond dissociation enthalpies of c1csc(C2=NCCO2)c1 (calculated, gas phase, 298.15 K, ±0.5 kcal/mol)

bond	radicals formed	bond dissociation enthalpy (kcal/mol)
C-C	[c]1cccs1 + [C]1=NCCO1	127.6
C-H	[c]1csc(C2=NCCO2)c1 + [H]	115.7
C-H	[c]1ccc(C2=NCCO2)s1 + [H]	117.6
C-H	[CH]1COC(c2cccs2)=N1 + [H]	83.8
C-H	[CH]1CN=C(c2cccs2)O1 + [H]	95.4
C-H	[c]1ccsc1C1=NCCO1 + [H]	116.7